# Reaction enthalpies from bond strengths (calculated, isolated molecules, 298.15 K, bond dissociation enthalpies in kcal/mol, ±0.6 kcal/mol)

CC(=O)c1cccc(C(=O)OCBr)c1 + water, O -> O=C(O)c1cccc(C(=O)OCBr)c1 + methane, C; broken C-C in CC(=O)c1cccc(C(=O)OCBr)c1 85.8, O-H in water, O 118.6; formed C-O in O=C(O)c1cccc(C(=O)OCBr)c1 110.0, C-H in methane, C 104.7; ΔH 204.4 - 214.7 = -10.3 kcal/mol

CC(=O)c1cccc(C(=O)OCC(C)(C)C)c1 + water, O -> CC(C)(C)COC(=O)c1cccc(O)c1 + acetaldehyde, CC=O; broken C-C in CC(=O)c1cccc(C(=O)OCC(C)(C)C)c1 98.1, O-H in water, O 118.6; formed C-O in CC(C)(C)COC(=O)c1cccc(O)c1 111.9, C-H in acetaldehyde, CC=O 89.1; ΔH 216.7 - 201.0 = 15.7 kcal/mol

CC(=O)c1cccc(C(=O)OCC(N)=O)c1 + hydrogen bromide, Br -> NC(=O)COC(=O)c1cccc(Br)c1 + acetaldehyde, CC=O; broken C-C in CC(=O)c1cccc(C(=O)OCC(N)=O)c1 98.3, Br-H in hydrogen bromide, Br 87.2; formed C-Br in NC(=O)COC(=O)c1cccc(Br)c1 81.7, C-H in acetaldehyde, CC=O 89.1; ΔH 185.5 - 170.8 = 14.7 kcal/mol

CC(=O)c1cccc(C(=O)OCCl)c1 + hydrogen bromide, Br -> bromomethane, CBr + O=Cc1cccc(C(=O)OCCl)c1; broken C-C in CC(=O)c1cccc(C(=O)OCCl)c1 85.8, Br-H in hydrogen bromide, Br 87.2; formed C-Br in bromomethane, CBr 70.2, C-H in O=Cc1cccc(C(=O)OCCl)c1 91.3; ΔH 173.0 - 161.5 = 11.5 kcal/mol

CC(C)(C)COC(=O)c1cccc(C#N)c1 + chloromethane, CCl -> methane, C + CC(C)(C)COC(=O)c1ccc(Cl)c(C#N)c1; broken H-C in CC(C)(C)COC(=O)c1cccc(C#N)c1 114.7, C-Cl in chloromethane, CCl 83.6; formed H-C in methane, C 104.7, C-Cl in CC(C)(C)COC(=O)c1ccc(Cl)c(C#N)c1 96.7; ΔH 198.3 - 201.4 = -3.1 kcal/mol

CC(C)(C)COC(=O)c1cccc(C(C)(C)C)c1 + hydrogen sulfide, S -> CC(C)(C)CS + CC(C)(C)c1cccc(C(=O)O)c1; broken C-O in CC(C)(C)COC(=O)c1cccc(C(C)(C)C)c1 90.7, S-H in hydrogen sulfide, S 90.9; formed C-S in CC(C)(C)CS 75.5, O-H in CC(C)(C)c1cccc(C(=O)O)c1 109.2; ΔH 181.6 - 184.7 = -3.1 kcal/mol